**Conformers (computed, isolated molecules, atoms numbered as in the SMILES, hydrogens last, ±0.4 kJ/mol)**

FC(F)[C@@H]1CCC[C@H](/N=C/c2ccnc(Br)n2)C1:

conformer: shape | relative energy (kJ/mol)
1: F1-C2-C4-C5 -177°; C7-C8-N9-C10 118°; N9-C10-C11-C12 -1°; C2 on C4 equatorial; N9 on C8 equatorial | 0.00
2: F1-C2-C4-C5 -176°; C7-C8-N9-C10 119°; N9-C10-C11-C12 -178°; C2 on C4 equatorial; N9 on C8 equatorial | 19.56
3: F1-C2-C4-C5 -60°; C7-C8-N9-C10 116°; N9-C10-C11-C12 176°; C2 on C4 equatorial; N9 on C8 equatorial | 21.57

FC(F)[C@@H]1CCC[C@@H](OC[C@@]23NCOC[C@@]24[C@@H](CN3)C[C@H]4F)C1:

1: F1-C2-C4-C5 60°; C7-C8-O9-C10 -78°; C8-O9-C10-C11 179°; O9-C10-C11-N12 -64°; C2 on C4 equatorial; O9 on C8 axial; C10 on C11 axial; N19 on C11 equatorial; C17 on C16 equatorial; C21 on C16 axial | 0.00
2: F1-C2-C4-C5 62°; C7-C8-O9-C10 -84°; C8-O9-C10-C11 -96°; O9-C10-C11-N12 81° | 1.80
3: F1-C2-C4-C5 -176°; C7-C8-O9-C10 -153°; C8-O9-C10-C11 -174°; O9-C10-C11-N12 -18°; C2 on C4 equatorial; O9 on C8 axial; C10 on C11 axial; N19 on C11 equatorial; C17 on C16 equatorial; C21 on C16 axial | 2.62
4: F1-C2-C4-C5 -61°; C7-C8-O9-C10 63°; C8-O9-C10-C11 -177°; O9-C10-C11-N12 -172° | 5.42
5: F1-C2-C4-C5 -58°; C7-C8-O9-C10 -66°; C8-O9-C10-C11 -173°; O9-C10-C11-N12 -173° | 10.11

FC(F)[C@@H]1CCC[C@@H](OC[C@]23NCOC[C@@]24[C@H](CN3)C[C@H]4F)C1:

1: F1-C2-C4-C5 -177°; C7-C8-O9-C10 -117°; C8-O9-C10-C11 84°; O9-C10-C11-N12 -81°; C2 on C4 axial; O9 on C8 equatorial; C10 on C11 equatorial; N19 on C11 axial; C17 on C16 equatorial; C21 on C16 equatorial; hydrogen bond N19-H···O9 2.21 Å | 0.00
2: F1-C2-C4-C5 -178°; C7-C8-O9-C10 -164°; C8-O9-C10-C11 177°; O9-C10-C11-N12 -160°; C2 on C4 axial; O9 on C8 equatorial; C10 on C11 equatorial; N19 on C11 axial; C17 on C16 equatorial; C21 on C16 axial | 2.45
3: F1-C2-C4-C5 -173°; C7-C8-O9-C10 -159°; C8-O9-C10-C11 98°; O9-C10-C11-N12 35°; C2 on C4 axial; O9 on C8 equatorial; C10 on C11 equatorial; N19 on C11 axial; C17 on C16 equatorial; C21 on C16 equatorial; hydrogen bond N12-H···O9 2.10 Å | 2.50
4: F1-C2-C4-C5 -57°; C7-C8-O9-C10 -78°; C8-O9-C10-C11 176°; O9-C10-C11-N12 -74°; C2 on C4 axial; O9 on C8 equatorial; C10 on C11 equatorial; N19 on C11 axial; C17 on C16 equatorial; C21 on C16 equatorial | 4.51
5: F1-C2-C4-C5 67°; C7-C8-O9-C10 -70°; C8-O9-C10-C11 -154°; O9-C10-C11-N12 -159°; C2 on C4 axial; O9 on C8 equatorial; C10 on C11 equatorial; N19 on C11 axial; C17 on C16 equatorial; C21 on C16 axial | 5.84

FC(F)[C@@H]1CCC[C@@H](OC[C@]23NCOC[C@]24[C@H](CN3)C[C@@H]4F)C1:

1: F1-C2-C4-C5 -61°; C7-C8-O9-C10 -158°; C8-O9-C10-C11 -176°; O9-C10-C11-N12 169° | 0.00
2: F1-C2-C4-C5 61°; C7-C8-O9-C10 -78°; C8-O9-C10-C11 136°; O9-C10-C11-N12 -84° | 1.57
3: F1-C2-C4-C5 61°; C7-C8-O9-C10 -158°; C8-O9-C10-C11 -180°; O9-C10-C11-N12 170° | 1.61
4: F1-C2-C4-C5 -175°; C7-C8-O9-C10 -160°; C8-O9-C10-C11 179°; O9-C10-C11-N12 170° | 1.92
5: F1-C2-C4-C5 -179°; C7-C8-O9-C10 67°; C8-O9-C10-C11 179°; O9-C10-C11-N12 172° | 6.68

FC(F)[C@@H]1CCC[C@@H](OC[C@]23NCOC[C@]24[C@H](CN3)C[C@H]4F)C1:

1: F1-C2-C4-C5 -59°; C7-C8-O9-C10 -68°; C8-O9-C10-C11 -163°; O9-C10-C11-N12 168° | 0.00
2: F1-C2-C4-C5 -61°; C7-C8-O9-C10 -80°; C8-O9-C10-C11 163°; O9-C10-C11-N12 -83° | 9.45
3: F1-C2-C4-C5 -174°; C7-C8-O9-C10 -75°; C8-O9-C10-C11 -173°; O9-C10-C11-N12 -83° | 11.99
4: F1-C2-C4-C5 -177°; C7-C8-O9-C10 -75°; C8-O9-C10-C11 -172°; O9-C10-C11-N12 163°; C2 on C4 equatorial; O9 on C8 axial; C10 on C11 axial; N19 on C11 equatorial; C17 on C16 equatorial; C21 on C16 axial | 14.38
5: F1-C2-C4-C5 67°; C7-C8-O9-C10 -91°; C8-O9-C10-C11 -100°; O9-C10-C11-N12 -53°; C2 on C4 axial; O9 on C8 equatorial; C10 on C11 axial; N19 on C11 equatorial; C17 on C16 equatorial; C21 on C16 axial | 15.35

FC(F)[C@@H]1CCC[C@@H](S)C1:

1: F1-C2-C4-C5 -177°; C7-C8-S9-H20 -61°; C2 on C4 equatorial; S9 on C8 axial | 0.00
2: F1-C2-C4-C5 -60°; C7-C8-S9-H20 62°; C2 on C4 equatorial; S9 on C8 axial | 0.86
3: F1-C2-C4-C5 -177°; C7-C8-S9-H20 -58°; C2 on C4 axial; S9 on C8 equatorial | 3.65
4: F1-C2-C4-C5 -56°; C7-C8-S9-H20 60°; C2 on C4 axial; S9 on C8 equatorial | 4.30
5: F1-C2-C4-C5 66°; C7-C8-S9-H20 -177°; C2 on C4 axial; S9 on C8 equatorial | 4.99